Conformers, calculated (isolated molecules, atoms numbered as in the SMILES, hydrogens last, ±0.1 kcal/mol)

**CC(=O)C/C=C\c1cccc(CCO)c1**

conformer	shape	ΔE (kcal/mol)
1	C1-C2-C4-C5 -44°; C2-C4-C5-C6 -51°; C5-C6-C7-C8 130°; C10-C11-C12-C13 -102°; C11-C12-C13-O14 -68°; hydrogen bond O14-H···O3 1.87 Å	0.00
2	C1-C2-C4-C5 55°; C2-C4-C5-C6 61°; C5-C6-C7-C8 81°; C10-C11-C12-C13 -81°; C11-C12-C13-O14 -64°; hydrogen bond O14-H···O3 1.94 Å	1.93
3	C1-C2-C4-C5 -74°; C2-C4-C5-C6 -103°; C5-C6-C7-C8 37°; C10-C11-C12-C13 -84°; C11-C12-C13-O14 -62°	3.05
4	C1-C2-C4-C5 171°; C2-C4-C5-C6 -83°; C5-C6-C7-C8 -101°; C10-C11-C12-C13 160°; C11-C12-C13-O14 -64°; hydrogen bond O14-H···O3 2.01 Å	3.48

**C=C[C@H](OC(=O)C[Si](C)(C)C)P(C)C**

conformer	shape	ΔE (kcal/mol)
1	C1-C2-C3-O4 4°; C2-C3-O4-C5 128°; C3-O4-C5-O6 6°; O4-C5-C7-Si8 -94°; C5-C7-Si8-C9 -51°	0.00
2	C1-C2-C3-O4 -140°; C2-C3-O4-C5 146°; C3-O4-C5-O6 -3°; O4-C5-C7-Si8 -95°; C5-C7-Si8-C9 59°	0.79
3	C1-C2-C3-O4 7°; C2-C3-O4-C5 135°; C3-O4-C5-O6 10°; O4-C5-C7-Si8 -59°; C5-C7-Si8-C9 77°	0.95
4	C1-C2-C3-O4 -129°; C2-C3-O4-C5 114°; C3-O4-C5-O6 3°; O4-C5-C7-Si8 94°; C5-C7-Si8-C9 -54°	0.99
5	C1-C2-C3-O4 -132°; C2-C3-O4-C5 133°; C3-O4-C5-O6 3°; O4-C5-C7-Si8 -88°; C5-C7-Si8-C9 -176°	1.08

**CN(C)CC(=O)CCCO**

conformer	shape	ΔE (kcal/mol)
1	C1-N2-C4-C5 81°; N2-C4-C5-O6 -107°; C4-C5-C7-C8 -128°; C5-C7-C8-C9 59°; C7-C8-C9-O10 52°; hydrogen bond O10-H···N2 2.00 Å	0.00
2	C1-N2-C4-C5 -167°; N2-C4-C5-O6 -89°; C4-C5-C7-C8 -47°; C5-C7-C8-C9 -73°; C7-C8-C9-O10 57°; hydrogen bond O10-H···N2 1.90 Å	1.82
3	C1-N2-C4-C5 167°; N2-C4-C5-O6 138°; C4-C5-C7-C8 -173°; C5-C7-C8-C9 83°; C7-C8-C9-O10 -51°; hydrogen bond O10-H···O6 2.14 Å	1.83
4	C1-N2-C4-C5 -65°; N2-C4-C5-O6 2°; C4-C5-C7-C8 -142°; C5-C7-C8-C9 74°; C7-C8-C9-O10 -51°	2.72
5	C1-N2-C4-C5 -63°; N2-C4-C5-O6 -6°; C4-C5-C7-C8 -96°; C5-C7-C8-C9 -51°; C7-C8-C9-O10 -48°; hydrogen bond O10-H···O6 2.11 Å	3.09

**N[C@H](CS)[N+](=O)[O-]**

conformer	shape	ΔE (kcal/mol)
1	H8-N1-C2-C3 177°; N1-C2-C3-S4 -58°; C2-C3-S4-H13 -74°; N1-C2-N5-O6 2°	0.00
2	H8-N1-C2-C3 63°; N1-C2-C3-S4 -56°; C2-C3-S4-H13 80°; N1-C2-N5-O6 0°	0.96
3	H8-N1-C2-C3 -173°; N1-C2-C3-S4 70°; C2-C3-S4-H13 -56°; N1-C2-N5-O6 -158°	1.13
4	H8-N1-C2-C3 -175°; N1-C2-C3-S4 -177°; C2-C3-S4-H13 -69°; N1-C2-N5-O6 61°	2.44
5	H8-N1-C2-C3 -173°; N1-C2-C3-S4 71°; C2-C3-S4-H13 87°; N1-C2-N5-O6 28°	2.97

**c1nncc2c1CC[C@H]1CCC[C@H]1S2**

conformer	shape	ΔE (kcal/mol)
1	differs in other angles	0.00
2	differs in other angles	0.08
3	differs in other angles	0.17
4	differs in other angles	2.88

**COc1ccc(/C=N\C[N+](=O)[O-])cc1**

conformer	shape	ΔE (kcal/mol)
1	C1-O2-C3-C4 -1°; C5-C6-C7-N8 47°; C7-N8-C9-N10 -110°; N8-C9-N10-O11 -136°	0.00
2	C1-O2-C3-C4 -179°; C5-C6-C7-N8 152°; C7-N8-C9-N10 -154°; N8-C9-N10-O11 -131°	0.04
3	C1-O2-C3-C4 0°; C5-C6-C7-N8 -153°; C7-N8-C9-N10 155°; N8-C9-N10-O11 -54°	0.07
4	C1-O2-C3-C4 0°; C5-C6-C7-N8 -139°; C7-N8-C9-N10 -109°; N8-C9-N10-O11 46°	0.21